Conformers (computed, isolated molecules, atoms numbered as in the SMILES, hydrogens last, ±0.4 kJ/mol):

**N#C[C@@H]1CNC(=O)C1**

{"conformer": "1", "shape": "differs in other angles", "energy_above_the_lowest_kj_per_mol": 0.0}
{"conformer": "2", "shape": "differs in other angles", "energy_above_the_lowest_kj_per_mol": 3.2}

**N#CN1C[C@@H](CN)CC1=O**

{"conformer": "1", "shape": "C4-C5-C6-N7 -64°; C5-C6-N7-H16 167°", "energy_above_the_lowest_kj_per_mol": 0.0}
{"conformer": "2", "shape": "C4-C5-C6-N7 -58°; C5-C6-N7-H16 171°", "energy_above_the_lowest_kj_per_mol": 1.3}
{"conformer": "3", "shape": "C4-C5-C6-N7 178°; C5-C6-N7-H16 74°", "energy_above_the_lowest_kj_per_mol": 2.4}
{"conformer": "4", "shape": "C4-C5-C6-N7 61°; C5-C6-N7-H16 156°", "energy_above_the_lowest_kj_per_mol": 4.1}
{"conformer": "5", "shape": "C4-C5-C6-N7 64°; C5-C6-N7-H16 167°", "energy_above_the_lowest_kj_per_mol": 4.6}

**N#CN1C[C@@H](F)CC1=O**

{"conformer": "1", "shape": "differs in other angles", "energy_above_the_lowest_kj_per_mol": 0.0}
{"conformer": "2", "shape": "differs in other angles", "energy_above_the_lowest_kj_per_mol": 5.5}